**Calculated bond lengths and angles (isolated molecules, atoms numbered as in the SMILES, hydrogens last)**

C#Cc1cc(C(N)=O)c(C(C)(C)C)o1:

bond: length (Å)
- C1#C2: 1.207
- C2-C3: 1.412
- C3:C4: 1.357
- C4:C5: 1.432
- C5-C6: 1.478
- C6-N7: 1.367
- C6=O8: 1.218
- C5:C9: 1.375
- C9-C10: 1.507
- C10-C11: 1.530
- C10-C12: 1.532
- C10-C13: 1.534
- C9:O14: 1.357
- O14:C3: 1.366

angle: value (degrees)
- C1-C2-C3: 179.4
- C2-C3-C4: 132.7
- C2-C3-O14: 117.7
- C4-C3-O14: 109.7
- C3-C4-C5: 106.4
- C4-C5-C6: 125.4
- C4-C5-C9: 106.5
- C6-C5-C9: 128.1
- C5-C6-N7: 114.3
- C5-C6-O8: 124.1
- N7-C6-O8: 121.5
- C5-C9-C10: 135.1
- C5-C9-O14: 109.0
- C10-C9-O14: 115.9

C(#C[C@]12CCNC[C@H]1OCNC2)[C@@]12CCCC[C@H]1OCC2:

bond: length (Å)
- C1#C2: 1.208
- C2-C3: 1.464
- C3-C4: 1.536
- C4-C5: 1.520
- C5-N6: 1.457
- N6-C7: 1.457
- C7-C8: 1.525
- C8-O9: 1.419
- O9-C10: 1.431
- C10-N11: 1.432
- N11-C12: 1.455
- C1-C13: 1.466
- C13-C14: 1.525
- C14-C15: 1.532
- C15-C16: 1.532
- C16-C17: 1.535
- C17-C18: 1.505
- C18-O19: 1.416
- O19-C20: 1.439
- C20-C21: 1.542
- C8-C3: 1.548
- C18-C13: 1.536
- C12-C3: 1.545
- C21-C13: 1.532

angle: value (degrees)
- C2-C1-C13: 173.4
- C1-C2-C3: 171.6
- C2-C3-C4: 110.9
- C2-C3-C8: 108.3
- C2-C3-C12: 106.4
- C4-C3-C8: 110.2
- C4-C3-C12: 112.4
- C8-C3-C12: 108.4
- C3-C4-C5: 112.7
- C4-C5-N6: 108.7
- C5-N6-C7: 110.7
- N6-C7-C8: 108.7
- C7-C8-O9: 112.0
- C7-C8-C3: 112.1